Calculated bonds broken and formed (gas phase, 298.15 K, bond dissociation enthalpies in kcal/mol, machine-learned potential, ±0.5 kcal/mol)

CSc1ncc(S)cn1 + C -> CSc1cnc(SC)nc1 + [H][H]; broken S-H in CSc1ncc(S)cn1 78.7, C-H in C 104.7; formed S-C in CSc1cnc(SC)nc1 65.3, H-H in [H][H] 104.1; ΔH 183.4 - 169.4 = 14.0 kcal/mol